Computed electron affinities of radicals (gas phase, 298.15 K, from a machine-learned potential, ±1.9 kJ/mol):

radical,anion,electron affinity (kJ/mol)
CN(C)[CH]S(N)(=O)=O,CN(C)[CH-]S(N)(=O)=O,147
C[CH]S(N)(=O)=O,C[CH-]S(N)(=O)=O,177
CC[CH]S(N)(=O)=O,CC[CH-]S(N)(=O)=O,185
C=C[CH]S(N)(=O)=O,C=C[CH-]S(N)(=O)=O,193
C=CC[CH]S(N)(=O)=O,C=CC[CH-]S(N)(=O)=O,197
CC#C[CH]S(N)(=O)=O,CC#C[CH-]S(N)(=O)=O,206
[SiH3]C[S],[SiH3]C[S-],210
C#CC[CH]S(N)(=O)=O,C#CC[CH-]S(N)(=O)=O,211
[S]CS,[S-]CS,229
C#C[CH]S(N)(=O)=O,C#C[CH-]S(N)(=O)=O,231
[S]Cc1ccncc1,[S-]Cc1ccncc1,238
[CH2]C(=O)CS(N)(=O)=O,[CH2-]C(=O)CS(N)(=O)=O,277
CCS([NH])(=O)=O,CCS([NH-])(=O)=O,306
CCCS([NH])(=O)=O,CCCS([NH-])(=O)=O,307
CC(=O)[CH]S(N)(=O)=O,CC(=O)[CH-]S(N)(=O)=O,311
C=CCCS([NH])(=O)=O,C=CCCS([NH-])(=O)=O,316
CN(C)CS([NH])(=O)=O,CN(C)CS([NH-])(=O)=O,318
C=CCS([NH])(=O)=O,C=CCS([NH-])(=O)=O,318
CC#CCS([NH])(=O)=O,CC#CCS([NH-])(=O)=O,324
C#CCCS([NH])(=O)=O,C#CCCS([NH-])(=O)=O,330
C#CCS([NH])(=O)=O,C#CCS([NH-])(=O)=O,336
CC(=O)CS([NH])(=O)=O,CC(=O)CS([NH-])(=O)=O,350
[C]#CCCS(N)(=O)=O,[C-]#CCCS(N)(=O)=O,364
[C]#CCS(N)(=O)=O,[C-]#CCS(N)(=O)=O,368